Calculated positions (Å) and forces (eV/Å, ±0.009), distorted molecules. Atoms in the order of the SMILES, hydrogens last

CSSCc1ccncc1

Energy above the relaxed shape: 1.680 eV

atom x y z Fx Fy Fz
C1 -0.197 -2.433 -0.307 0.318 -2.246 -1.902
S2 1.297 -2.300 0.584 1.317 -0.276 -0.064
S3 0.729 -1.262 2.161 -0.353 -0.103 1.489
C4 1.030 0.443 1.709 -0.461 -0.838 -1.005
C5 0.290 0.838 0.496 0.758 0.352 -0.003
C6 -1.048 1.076 0.533 -0.065 -0.815 3.131
C7 -1.643 1.366 -0.655 -9.677 0.156 8.457
N8 -1.177 1.471 -1.727 5.861 0.378 -10.689
C9 0.166 1.211 -1.861 -0.878 0.343 2.947
C10 0.945 0.946 -0.750 -1.403 -0.214 -0.249
H11 -0.437 -1.551 -0.845 -0.692 1.008 0.123
H12 -0.962 -2.895 0.328 0.005 0.362 -0.563
H13 0.124 -3.126 -1.167 -0.763 0.433 1.243
H14 2.049 0.545 1.555 2.083 0.173 -0.350
H15 0.810 0.994 2.564 -0.776 1.044 1.440
H16 -1.626 0.950 1.511 0.802 0.315 -1.675
H17 -2.836 1.519 -0.604 2.378 -0.194 0.086
H18 0.625 1.279 -2.768 0.698 0.213 -2.512
H19 1.974 0.728 -0.874 0.850 -0.089 0.096

ClCc1ccc(C2CC2)cc1

Energy above the relaxed shape: 0.284 eV

atom x y z Fx Fy Fz
Cl1 2.278 -1.008 -3.814 0.256 -0.216 -0.087
C2 1.032 0.234 -3.474 -0.412 -0.235 -0.563
C3 0.527 0.102 -2.090 -0.642 -0.453 1.020
C4 -0.543 -0.776 -1.813 0.223 0.359 -0.840
C5 -1.012 -0.919 -0.504 0.518 0.550 -1.138
C6 -0.455 -0.199 0.521 1.230 0.940 1.377
C7 -0.979 -0.385 1.911 -1.193 -0.601 -0.243
C8 -0.963 0.754 2.908 -1.266 0.006 0.144
C9 -0.073 -0.374 3.104 2.169 -1.259 0.380
C10 0.653 0.685 0.272 -1.547 -1.727 -0.691
C11 1.131 0.803 -1.015 -0.747 -0.450 -0.598
H12 1.527 1.181 -3.625 -0.031 0.246 -0.171
H13 0.243 0.059 -4.234 0.496 0.298 0.557
H14 -1.033 -1.307 -2.667 0.510 0.426 0.938
H15 -1.843 -1.536 -0.307 -0.791 -0.731 0.196
H16 -1.867 -1.066 1.993 0.999 0.741 -0.190
H17 -0.548 1.657 2.575 0.428 1.087 -0.386
H18 -1.817 0.858 3.562 0.022 0.002 -0.055
H19 1.013 -0.233 2.869 -1.130 -0.151 0.359
H20 -0.265 -1.076 3.925 0.084 0.326 -0.493
H21 1.132 1.188 1.068 0.316 0.539 0.701
H22 1.944 1.465 -1.205 0.508 0.303 -0.217